# Geometry and vibrations of O=C(N[C@@H]1CCCCCN1)[C@H]1CCC[C@H]2CC[C@@H]3COC[C@@H]3[C@@H]21, C19H32N2O2 (calculated, gas phase, Å, at the energy minimum)

55
O=C(N[C@@H]1CCCCCN1)[C@H]1CCC[C@H]2CC[C@@H]3COC[C@@H]3[C@@H]21 C19H32N2O2
O -0.0837 1.2390 -1.3160
C 0.1026 0.0397 -1.1602
N -0.8742 -0.8809 -1.3731
C -2.2586 -0.4659 -1.5900
C -2.3770 0.1450 -2.9976
C -3.5854 1.0516 -3.2093
C -4.9079 0.5351 -2.6370
C -5.1060 0.9122 -1.1713
C -4.1533 0.2236 -0.1983
N -2.7274 0.3271 -0.4713
C 1.4462 -0.5076 -0.7238
C 2.5053 -0.1737 -1.7763
C 3.8832 -0.6485 -1.3339
C 4.2500 -0.0679 0.0255
C 3.2020 -0.3963 1.0855
C 3.5848 0.1829 2.4669
C 2.5429 1.1597 3.0040
C 1.1510 0.5328 3.0589
C 1.0745 -0.6354 4.0485
O 1.2890 -1.8108 3.2831
C 0.5476 -1.6018 2.0923
C 0.7536 -0.1286 1.7059
C 1.8247 0.0983 0.6338
H -0.7155 -1.8017 -1.0044
H -2.8455 -1.3855 -1.5639
H -1.4719 0.7107 -3.2087
H -2.4109 -0.6864 -3.7062
H -3.3818 2.0330 -2.7741
H -3.6884 1.2154 -4.2831
H -4.9763 -0.5509 -2.7610
H -5.7326 0.9586 -3.2123
H -4.9897 1.9960 -1.0769
H -6.1286 0.6805 -0.8614
H -4.3908 -0.8434 -0.1598
H -4.3302 0.6147 0.8053
H -2.4087 1.2835 -0.5525
H 1.3833 -1.5975 -0.6310
H 2.2310 -0.6246 -2.7325
H 2.5082 0.9091 -1.9194
H 4.6298 -0.3731 -2.0803
H 3.8878 -1.7412 -1.2698
H 5.2248 -0.4400 0.3488
H 4.3365 1.0214 -0.0542
H 3.1478 -1.4872 1.1728
H 3.7088 -0.6331 3.1797
H 4.5504 0.6882 2.3964
H 2.5134 2.0524 2.3754
H 2.8268 1.4971 4.0031
H 0.4253 1.2988 3.3328
H 1.8362 -0.5982 4.8259
H 0.0863 -0.6788 4.5213
H -0.5154 -1.7974 2.2774
H 0.9097 -2.3162 1.3545
H -0.1894 0.2874 1.3486
H 1.8853 1.1786 0.4630

Vibrational wavenumbers, cm⁻¹: 14, 30, 33, 52, 72, 100, 120, 129, 155, 161, 187, 190, 213, 259, 280, 295, 307, 318, 332, 355, 366, 378, 395, 421, 441, 448, 454, 470, 502, 507, 527, 547, 587, 614, 714, 722, 755, 768, 783, 792, 800, 819, 831, 840, 858, 872, 889, 892, 901, 921, 931, 950, 958, 976, 984, 994, 995, 1010, 1033, 1039, 1040, 1059, 1072, 1076, 1084, 1093, 1104, 1110, 1112, 1127, 1144, 1148, 1152, 1157, 1165, 1186, 1200, 1214, 1230, 1230, 1235, 1243, 1257, 1262, 1267, 1284, 1294, 1298, 1300, 1318, 1325, 1331, 1337, 1350, 1352, 1354, 1362, 1370, 1373, 1376, 1378, 1378, 1383, 1390, 1391, 1395, 1400, 1402, 1404, 1407, 1411, 1417, 1480, 1485, 1488, 1492, 1493, 1496, 1496, 1504, 1504, 1505, 1506, 1513, 1524, 1538, 1728, 2989, 2992, 2999, 3007, 3010, 3011, 3014, 3016, 3018, 3024, 3030, 3031, 3033, 3033, 3038, 3056, 3058, 3060, 3063, 3067, 3068, 3072, 3073, 3075, 3077, 3084, 3087, 3096, 3099, 3115, 3545, 3639
Zero-point energy: 315.0 kcal/mol
Entropy at 298.15 K (vibrations below 60 cm^-1 counted as 60): 617.3 J/(mol K)
Rotational constants (GHz): 0.460, 0.151, 0.125